**Isomers of C6H13BrN2 (computed, isolated molecules, 298.15 K, ±0.19 kcal/mol)**

| isomer | enthalpy above the lowest of these (kcal/mol) |
| --- | --- |
| NC[C@H]1CCC[C@@H](Br)N1 | 6.1 |
| NC[C@H]1CCC[C@H](Br)N1 | 0.0 |